**Isomers, calculated (isolated molecules, 298.15 K)**

**C13H13N5OS2 (±4 kJ/mol)**

{"isomer": "COc1cc2nnsc2cc1/C=C(\\c1cnsn1)N(C)C", "delta_h_relative_to_the_lowest_isomer_listed_kj_per_mol": 162}
{"isomer": "OCCCc1nc(CSc2cnsc2)nc2cncnc12", "delta_h_relative_to_the_lowest_isomer_listed_kj_per_mol": 0}

**C11H10N4O2S2 (±1.2 kJ/mol)**

{"isomer": "CCC#C[C@H](O)c1csnc1/C(O)=N\\c1cnsn1", "delta_h_relative_to_the_lowest_isomer_listed_kj_per_mol": 32}
{"isomer": "CCC#C[C@H](O)c1csnc1/C(O)=N/c1cnsn1", "delta_h_relative_to_the_lowest_isomer_listed_kj_per_mol": 0}

**C4H6N2O5S (±0.9 kJ/mol)**

{"isomer": "C[S@](=O)CC(=O)O/N=C\\[N+](=O)[O-]", "delta_h_relative_to_the_lowest_isomer_listed_kj_per_mol": 8}
{"isomer": "C[S@](=O)CC(=O)O/N=C/[N+](=O)[O-]", "delta_h_relative_to_the_lowest_isomer_listed_kj_per_mol": 0}